## Conformers of C=C[C@@H]1N[C@H](C)[C@@H]2CCC[C@@]2(NC(C)=O)[C@H](CO)S1, computed (isolated molecules, atoms numbered as in the SMILES, hydrogens last, machine-learned potential, ±0.004 eV)

conformer,shape,relative energy (eV)
1,C1-C2-C3-N4 -126°; C10-C11-N12-C13 65°; C11-N12-C13-C14 166°; C11-C16-C17-O18 163°; C16-C17-O18-H43 61°; hydrogen bond N12-H···N4 2.09 Å,0.000
2,C1-C2-C3-N4 -121°; C10-C11-N12-C13 36°; C11-N12-C13-C14 176°; C11-C16-C17-O18 173°; C16-C17-O18-H43 46°; hydrogen bond N12-H···N4 2.14 Å,0.061
3,C1-C2-C3-N4 15°; C10-C11-N12-C13 61°; C11-N12-C13-C14 167°; C11-C16-C17-O18 73°; C16-C17-O18-H43 -92°; hydrogen bond N12-H···N4 2.07 Å,0.086
4,C1-C2-C3-N4 -2°; C10-C11-N12-C13 -37°; C11-N12-C13-C14 178°; C11-C16-C17-O18 175°; C16-C17-O18-H43 -57°,0.087
5,C1-C2-C3-N4 -132°; C10-C11-N12-C13 65°; C11-N12-C13-C14 -176°; C11-C16-C17-O18 -136°; C16-C17-O18-H43 -32°; hydrogen bond N4-H···O18 2.23 Å,0.089